## Bonds broken and formed, calculated (isolated molecules, 298.15 K, bond dissociation enthalpies in kJ/mol, machine-learned potential, ±2 kJ/mol)

CC(=O)CC(Cl)CC(C)=O + ClCl -> Cl + CC(=O)CC(Cl)CC(=O)CCl; broken H-C in CC(=O)CC(Cl)CC(C)=O 400.9, Cl-Cl in ClCl 242.0; formed H-Cl in Cl 431.1, C-Cl in CC(=O)CC(Cl)CC(=O)CCl 315.1; ΔH 642.9 - 746.2 = -103.3 kJ/mol